## Enthalpies of isomers (calculated, gas phase, 298.15 K)

### C12H16O2S2 (±0.3 kcal/mol)

isomer: ΔH relative to the lowest isomer listed (kcal/mol)
C=C[C@H](C[C@H](C=C)S(C)(=O)=O)c1cccs1: 0.0
C=C[C@@H](C[C@H](C=C)S(C)(=O)=O)c1cccs1: 0.4

### C10H15FO (±0.5 kcal/mol)

CC(=O)C[C@@H]1CCC=C[C@@H]1CF: 0.0
C=C[C@@H](CF)OC/C=C\C1CC1: 54.6
C=C[C@@H](CF)C[C@@H](C=C)[C@@H]1CO1: 50.7
C=C[C@@H](CC(C)=O)C[C@@H](F)C=C: 19.8
C=C[C@@H](CF)C[C@H](C=C)C(C)=O: 21.6
C=C[C@@H](OC/C=C/CF)C1CC1: 55.3

### C12H18N4O (±0.3 kcal/mol)

CN[C@@H]1[C@@H](NC(=O)c2ncccn2)CC[C@@H]1C: 1.2
CN[C@H]1[C@@H](NC(=O)c2ncccn2)CC[C@@H]1C: 0.0
CN[C@@H]1[C@H](C)CC[C@@H]1NC(=O)c1ncccn1: 1.8
CN[C@@H]1[C@@H](C)CC[C@H]1NC(=O)c1ncccn1: 0.7

### C16H24N2O2S (±0.3 kcal/mol)

Nc1ccoc1N[C@@H](O)[C@@H]1CS[C@H]2C[C@H]3CC[C@@H]3C[C@@H]2C1: 6.4
Nc1ccoc1N[C@@H](O)[C@@H]1CS[C@@H]2C[C@H]3CC[C@H]3C[C@H]2C1: 5.1
Nc1ccoc1N[C@@H](O)[C@@H]1CS[C@@H]2C[C@H]3CC[C@H]3C[C@@H]2C1: 7.3
Nc1ccoc1N[C@@H](O)[C@@H]1CS[C@H]2C[C@@H]3CC[C@@H]3C[C@@H]2C1: 0.0

### C6H7NO2 (±0.19 kcal/mol)

CC#C/C=N\CC(=O)O: 0.0
CC#C/C=N/CC(=O)O: 1.3

### C9H18BrNO (±0.5 kcal/mol)

CN(C)[C@@H]1CC[C@@H](CO)C[C@@H]1Br: 0.3
CO[C@@H]1[C@@H](CCN)C[C@H](Br)[C@H]1C: 0.0

### C9H12O2 (±0.2 kcal/mol)

C=CC/C=C\C(=O)CC(C)=O: 2.9
C=CC/C=C/C(=O)CC(C)=O: 0.0

### C10H18N2 (±0.5 kcal/mol)

CC(C)c1c[nH]c(C(C)(C)C)n1: 0.0
C1CC[C@@H]2N[C@@]23NCCC[C@H]3C1: 31.6
CN(C)c1ccc(C(C)(C)C)[nH]1: 22.1
CC(C)CC(C)(C)c1cc[nH]n1: 17.7
C1C[C@@H]2CCN[C@H]3NCC[C@@]23C1: 16.2
C1C[C@@H]2CC[C@@H]3NCC[C@@H]3[C@H]2N1: 19.1